Computed bond dissociation enthalpies (gas phase, 298.15 K, some bonds left out, from a machine-learned potential, ±2 kJ/mol)

C=CC1CCCC(S)N1:

bond: radicals formed | bond dissociation enthalpy (kJ/mol)
C-C: [CH]=C (vinyl radical) + SC1CCC[CH]N1 | 395
C-S: C=CC1CCC[CH]N1 + [SH] (sulfanyl radical) | 290
C-H: [CH]=CC1CCCC(S)N1 + [H] (hydrogen atom) | 467
C-H: C=[C]C1CCCC(S)N1 + [H] (hydrogen atom) | 457
C-H: C=C[C]1CCCC(S)N1 + [H] (hydrogen atom) | 328
C-H: C=CC1[CH]CCC(S)N1 + [H] (hydrogen atom) | 425
C-H: C=CC1C[CH]CC(S)N1 + [H] (hydrogen atom) | 414
C-H: C=CC1CC[CH]C(S)N1 + [H] (hydrogen atom) | 423
C-H: C=CC1CCC[C](S)N1 + [H] (hydrogen atom) | 370
S-H: C=CC1CCCC([S])N1 + [H] (hydrogen atom) | 365
N-H: C=CC1CCCC(S)[N]1 + [H] (hydrogen atom) | 408

CC(=O)C1CCCCN1:

C-C: [CH3] (methyl radical) + O=[C]C1CCCCN1 | 349
C-C: C[C]=O (acetyl radical) + [CH]1CCCCN1 | 319
C-H: [CH2]C(=O)C1CCCCN1 + [H] (hydrogen atom) | 402
C-H: CC(=O)C1[CH]CCCN1 + [H] (hydrogen atom) | 423
C-H: CC(=O)C1C[CH]CCN1 + [H] (hydrogen atom) | 415
C-H: CC(=O)C1CC[CH]CN1 + [H] (hydrogen atom) | 421
C-H: CC(=O)C1CCC[CH]N1 + [H] (hydrogen atom) | 384
N-H: CC(=O)C1CCCC[N]1 + [H] (hydrogen atom) | 397

CC(C)C1CCCCN1:

C-C: [CH3] (methyl radical) + C[CH]C1CCCCN1 | 366
C-C: C[CH]C (isopropyl radical) + [CH]1CCCCN1 | 336
C-H: [CH2]C(C)C1CCCCN1 + [H] (hydrogen atom) | 422
C-H: C[C](C)C1CCCCN1 + [H] (hydrogen atom) | 402
C-H: CC(C)[C]1CCCCN1 + [H] (hydrogen atom) | 381
C-H: CC(C)C1[CH]CCCN1 + [H] (hydrogen atom) | 419
C-H: CC(C)C1C[CH]CCN1 + [H] (hydrogen atom) | 414
C-H: CC(C)C1CC[CH]CN1 + [H] (hydrogen atom) | 419
C-H: CC(C)C1CCC[CH]N1 + [H] (hydrogen atom) | 384
N-H: CC(C)C1CCCC[N]1 + [H] (hydrogen atom) | 394

CC1CCCC(Br)N1:

C-C: [CH3] (methyl radical) + BrC1CCC[CH]N1 | 357
C-Br: CC1CCC[CH]N1 + [Br] (bromine atom) | 295
C-H: [CH2]C1CCCC(Br)N1 + [H] (hydrogen atom) | 428
C-H: C[C]1CCCC(Br)N1 + [H] (hydrogen atom) | 388
C-H: CC1[CH]CCC(Br)N1 + [H] (hydrogen atom) | 421
C-H: CC1C[CH]CC(Br)N1 + [H] (hydrogen atom) | 418
C-H: CC1CCC[C](Br)N1 + [H] (hydrogen atom) | 404
N-H: CC1CCCC(Br)[N]1 + [H] (hydrogen atom) | 420